Reaction enthalpies from bond strengths (calculated, gas phase, 298.15 K, bond dissociation enthalpies in kJ/mol, from a machine-learned potential, ±1.8 kJ/mol):

N#CCCN=[N+]=[N-] + [H][H] -> C#N + CCN=[N+]=[N-]
Broken: C-C in N#CCCN=[N+]=[N-] 503, H-H in [H][H] 435
Formed: C-H in C#N 528, C-H in CCN=[N+]=[N-] 430
ΔH = 938 - 958 = -20 kJ/mol